Computed isomers (isolated molecules, 298.15 K)

C13H17F3Si (±0.7 kcal/mol)

isomer	enthalpy above the lowest of these (kcal/mol)
C/C(=C\c1ccc(C(F)(F)F)cc1)[Si](C)(C)C	1.9
C/C(=C/[Si](C)(C)C)c1ccc(C(F)(F)F)cc1	1.1
C[Si](C)(C)C/C=C/c1ccc(C(F)(F)F)cc1	0.0

C8H11NO3S (±0.6 kcal/mol)

isomer	enthalpy above the lowest of these (kcal/mol)
CNS(=O)(=O)c1cccc(OC)c1	13.5
Cc1cccc(S(=O)(=O)NCO)c1	0.0

C7H12O4S (±0.2 kcal/mol)

isomer	enthalpy above the lowest of these (kcal/mol)
C[S@@](=O)[C@H]1C(=O)OC[C@H]1CCO	5.1
C[S@@](=O)[C@@H]1C(=O)OC[C@@H]1CCO	4.6
C[S@@](=O)[C@@H]1C(=O)OC[C@H]1CCO	1.8
C[S@@](=O)[C@H]1C(=O)OC[C@@H]1CCO	0.0

C6H8F6 (±0.5 kcal/mol)

isomer	enthalpy above the lowest of these (kcal/mol)
CC(CC(F)(F)F)CC(F)(F)F	1.6
CC(C)(CC(F)(F)F)C(F)(F)F	0.8
FC(F)(F)CCCCC(F)(F)F	0.2
C[C@@H](CCC(F)(F)F)C(F)(F)F	0.0

C8H9NO4S (±0.6 kcal/mol)

isomer	enthalpy above the lowest of these (kcal/mol)
COc1ccc([N+](=O)[O-])c(S)c1OC	88.8
CCOc1ccc(/C(=N\O)C(=O)O)s1	40.9
CS(=O)(=O)c1cnccc1C(=O)CO	22.9
COC(=O)CS(=O)(=O)c1cccnc1	16.3
COC(=O)c1ncccc1S(C)(=O)=O	14.5
CC(=O)Oc1cccnc1S(C)(=O)=O	11.5
COC(=O)c1ccnc(S(C)(=O)=O)c1	11.2
CC(=O)Oc1ccnc(S(C)(=O)=O)c1	9.7
CC(=O)Oc1ncccc1S(C)(=O)=O	6.5
COC(=O)c1ccccc1S(N)(=O)=O	1.1
COC(=O)c1ccc(S(N)(=O)=O)cc1	0.2
COC(=O)c1cccc(S(N)(=O)=O)c1	0.0

C14H17ClN6O2S (±0.3 kcal/mol)

isomer	enthalpy above the lowest of these (kcal/mol)
CO[C@@H](Cc1ncc(Cl)nn1)C[C@H]1CCc2nnsc2[C@H]1C(N)=O	0.8
CO[C@@H](Cc1ncc(Cl)nn1)C[C@@H]1CCc2nnsc2[C@@H]1C(N)=O	0.5
CO[C@@H](Cc1ncc(Cl)nn1)C[C@H]1CCc2nnsc2[C@@H]1C(N)=O	0.2
CO[C@@H](Cc1ncc(Cl)nn1)C[C@@H]1CCc2nnsc2[C@H]1C(N)=O	0.0

C11H10ClF3 (±0.2 kcal/mol)

isomer	enthalpy above the lowest of these (kcal/mol)
C/C(=C\c1ccc(C(F)(F)F)cc1)CCl	0.5
C/C(=C/c1ccc(C(F)(F)F)cc1)CCl	0.0

C17H23N3O2 (±0.3 kcal/mol)

isomer	enthalpy above the lowest of these (kcal/mol)
C(=N/[C@@H]1CCCc2ccccc21)/[C@@]12NNC[C@H]1CCOCO2	10.4
C(=N/[C@@H]1CCCc2ccccc21)/[C@@]12NNC[C@@H]1CCOCO2	7.4
C(=N/[C@@H]1CCCc2ccccc21)/[C@]12NNC[C@H]1CCOCO2	6.6
C(=N\[C@@H]1CCCc2ccccc21)/[C@@]12NNC[C@@H]1CCOCO2	0.0